**Computed conformers of O=S(=O)(N[C@@H]1c2ccncc2S[C@@H]1CCO)c1nnon1 (gas phase, atoms numbered as in the SMILES, hydrogens last, ±0.004 eV)**

conformer,shape,energy above the lowest (eV)
1,O1-S2-N4-C5 36°; S2-N4-C5-C6 -116°; S12-C13-C14-C15 167°; C13-C14-C15-O16 86°; C14-C15-O16-H32 180°; hydrogen bond N4-H···O16 1.75 Å,0.000
2,O1-S2-N4-C5 -147°; S2-N4-C5-C6 -149°; S12-C13-C14-C15 174°; C13-C14-C15-O16 93°; C14-C15-O16-H32 -167°; hydrogen bond N4-H···O16 1.79 Å,0.006
3,O1-S2-N4-C5 -171°; S2-N4-C5-C6 -77°; S12-C13-C14-C15 64°; C13-C14-C15-O16 59°; C14-C15-O16-H32 -177°,0.009
4,O1-S2-N4-C5 -35°; S2-N4-C5-C6 -78°; S12-C13-C14-C15 -177°; C13-C14-C15-O16 -54°; C14-C15-O16-H32 -178°,0.028
5,O1-S2-N4-C5 -161°; S2-N4-C5-C6 -53°; S12-C13-C14-C15 177°; C13-C14-C15-O16 70°; C14-C15-O16-H32 174°; hydrogen bond N4-H···O16 2.07 Å,0.115